## Reaction thermochemistry (computed, gas phase, 298.15 K, ±0.6 kcal/mol)

reaction	type	ΔH (kcal/mol)	Gibbs energy of reaction (kcal/mol)
CC(=O)OCCC(C)Cl + chlorine, ClCl = CC(=O)OCCC(Cl)CCl + hydrogen chloride, Cl	chlorination of a saturated carbon	-27.5	-26.2
CC(=O)OCCC(C)F + methane, C = ethane, CC + CC(F)CCOC=O	exchange of groups with methane	9.9	9.7
CC(=O)OCCC(C)N + water, O = acetic acid, CC(=O)O + CC(N)CCO	hydrolysis of the C(=O)-O bond	3.1	1.8
CC(=O)OCCC(C)N(C)C + chlorine, ClCl = CC(=O)OCCC(C)(Cl)N(C)C + hydrogen chloride, Cl	chlorination of a saturated carbon	-36.5	-35.5
CC(=O)OCCC(C)OC(C)=O + chlorine, ClCl = CC(=O)OCCC(C)(Cl)OC(C)=O + hydrogen chloride, Cl	chlorination of a saturated carbon	-25.9	-25.8
CC(=O)OCCC(C)S + chlorine, ClCl = CC(=O)OCC(Cl)C(C)S + hydrogen chloride, Cl	chlorination of a saturated carbon	-28.7	-28.4
CC(Br)CCC#N + ammonia, N = CC(N)CCC#N + hydrogen bromide, Br	exchange of bromine for amino	4.6	5.0
CC(Br)CCC(C)(C)C + methane, C = ethane, CC + CC(C)CCC(C)Br	exchange of groups with methane	4.7	3.6